Electron affinities of radicals, computed (gas phase, 298.15 K, ±0.4 kcal/mol)

radical: anion | electron affinity (kcal/mol)
- CP[CH]C#N: CP[CH-]C#N | 47.2
- CP[CH]C(=O)O: CP[CH-]C(=O)O | 49.8
- CPCC([O])=O: CPCC(=O)[O-] | 81.3
- CPCCC[O]: CPCCC[O-] | 49.0
- CPC[NH]: CPC[NH-] | 24.3
- CPC[O]: CPC[O-] | 45.0